**Tautomeric equilibria, calculated (isolated molecules, 298.15 K, ±3 kJ/mol)**

tautomer A,tautomer B,ΔH (A to B) (kJ/mol),ΔG (A to B) (kJ/mol)
CC(C)c1ccc2c(c1)=NC(=C(N)O)N=2,CC(C)c1ccc2nc(C(N)=O)[nH]c2c1,-99.5,-101.5
CC(C)c1ccc2c(c1)=NC(C(N)=O)N=2,CC(C)c1ccc2nc(C(N)=O)[nH]c2c1,-154.8,-154.3
CC(C)c1ccc2[nH]c(C(=N)O)nc2c1,CC(C)c1ccc2nc(C(N)=O)[nH]c2c1,-62.1,-63.3
CC(C)c1ccc2[nH]c(C(N)=O)nc2c1,CC(C)c1ccc2nc(C(N)=O)[nH]c2c1,-0.7,-0.7
O=C(c1cccs1)C(O)CF,O=C(CF)C(O)c1cccs1,23.6,22.4
OC(CF)=C(O)c1cccs1,O=C(CF)C(O)c1cccs1,-16.1,-16.3
OC(=CF)C(O)c1cccs1,O=C(CF)C(O)c1cccs1,-45.3,-44.8
C=C(O)OCC(O)CN(C)C,CC(=O)OCC(O)CN(C)C,-106.5,-109.0
CCC(=N)C(O)NCc1ccccc1,CCC(N)C(=O)NCc1ccccc1,-85.9,-84.0
CC=C(N)C(O)NCc1ccccc1,CCC(N)C(=O)NCc1ccccc1,-102.4,-99.4
CCC(N)C(O)=NCc1ccccc1,CCC(N)C(=O)NCc1ccccc1,-58.1,-56.5
CCC(N)=C(O)NCc1ccccc1,CCC(N)C(=O)NCc1ccccc1,-107.3,-105.0